Effects of one substituent (computed, isolated molecules, 298.15 K, ±2 kJ/mol)

Addition of bromine to the C=C bond with BrBr:

| substituent | molecule | product | reaction enthalpy (kJ/mol) |
| --- | --- | --- | --- |
| amino | C=CN | NC(Br)CBr | -117.7 |
| cyanomethyl | C=CCC#N | N#CCC(Br)CBr | -117.0 |
| tert-butyl | C=CC(C)(C)C | CC(C)(C)C(Br)CBr | -112.8 |
| dimethoxyphosphoryl | C=CP(=O)(OC)OC | COP(=O)(OC)C(Br)CBr | -106.4 |
| methylperoxy | C=COOC | COOC(Br)CBr | -116.4 |
| 4-pyridyl | C=Cc1ccncc1 | BrCC(Br)c1ccncc1 | -107.5 |
| acetoxy | C=COC(C)=O | CC(=O)OC(Br)CBr | -114.9 |
| nitrosooxy | C=CON=O | O=NOC(Br)CBr | -110.5 |
| dimethylamino | C=CN(C)C | CN(C)C(Br)CBr | -127.1 |
| azido | C=CN=[N+]=[N-] | [N-]=[N+]=NC(Br)CBr | -105.4 |
| methyl | C=CC | CC(Br)CBr | -124.3 |
| fluoro | C=CF | FC(Br)CBr | -110.7 |
| dimethoxyphosphoryloxy | C=COP(=O)(OC)OC | COP(=O)(OC)OC(Br)CBr | -113.7 |
| bromo | C=CBr | BrCC(Br)Br | -105.0 |
| 2-furyl | C=Cc1ccco1 | BrCC(Br)c1ccco1 | -103.5 |
| methylsulfonyl | C=CS(C)(=O)=O | CS(=O)(=O)C(Br)CBr | -105.9 |
| nitrooxy | C=CO[N+](=O)[O-] | O=[N+]([O-])OC(Br)CBr | -112.4 |
| carboxy | C=CC(=O)O | O=C(O)C(Br)CBr | -101.0 |
| phosphono | C=CP(=O)(O)O | O=P(O)(O)C(Br)CBr | -103.2 |
| phenyl | C=Cc1ccccc1 | BrCC(Br)c1ccccc1 | -111.0 |

Bond dissociation enthalpy:

| substituent | molecule | product | bond dissociation enthalpy (kJ/mol) |
| --- | --- | --- | --- |
| acetyl | CC(=O)CC(CO)c1ccncc1 | CC(=O)C[CH]c1ccncc1 + [CH2]O | 315.7 |
| H | CC(CO)c1ccncc1 | C[CH]c1ccncc1 + [CH2]O | 313.1 |
| hydroxy | OCC(CO)c1ccncc1 | [CH2]O + OC[CH]c1ccncc1 | 322.0 |
| nitro | O=[N+]([O-])CC(CO)c1ccncc1 | O=[N+]([O-])C[CH]c1ccncc1 + [CH2]O | 319.0 |
| carboxymethyl | O=C(O)CCC(CO)c1ccncc1 | O=C(O)CC[CH]c1ccncc1 + [CH2]O | 320.2 |
| methylsulfonyl | CS(=O)(=O)CC(CO)c1ccncc1 | CS(=O)(=O)C[CH]c1ccncc1 + [CH2]O | 319.2 |
| chloromethyl | OCC(CCCl)c1ccncc1 | [CH2]O + ClCC[CH]c1ccncc1 | 318.5 |

| substituent | molecule | product | bond dissociation enthalpy (kJ/mol) |
| --- | --- | --- | --- |
| chloro | NC(=O)CCCCCCl | NC(=O)[CH]CCCCCl + [H] | 395.4 |
| methylthio | CSCCCCCC(N)=O | CSCCCC[CH]C(N)=O + [H] | 394.8 |
| carbamoyl | NC(=O)CCCCCC(N)=O | NC(=O)[CH]CCCCC(N)=O + [H] | 410.8 |
| methyl | CCCCCCC(N)=O | CCCCC[CH]C(N)=O + [H] | 392.8 |
| ethyl | CCCCCCCC(N)=O | CCCCCC[CH]C(N)=O + [H] | 391.6 |
| nitro | NC(=O)CCCCC[N+](=O)[O-] | NC(=O)[CH]CCCC[N+](=O)[O-] + [H] | 396.8 |
| acetyl | CC(=O)CCCCCC(N)=O | CC(=O)CCCC[CH]C(N)=O + [H] | 403.1 |
| methoxy | COCCCCCC(N)=O | COCCCC[CH]C(N)=O + [H] | 394.5 |
| phenyl | NC(=O)CCCCCc1ccccc1 | NC(=O)[CH]CCCCc1ccccc1 + [H] | 399.3 |
| cyclopropyl | NC(=O)CCCCCC1CC1 | NC(=O)[CH]CCCCC1CC1 + [H] | 393.9 |
| vinyl | C=CCCCCCC(N)=O | C=CCCCC[CH]C(N)=O + [H] | 396.1 |
| methoxycarbonyl | COC(=O)CCCCCC(N)=O | COC(=O)CCCC[CH]C(N)=O + [H] | 393.5 |
| cyano | N#CCCCCCC(N)=O | N#CCCCC[CH]C(N)=O + [H] | 392.3 |
| formyl | NC(=O)CCCCCC=O | NC(=O)[CH]CCCCC=O + [H] | 405.8 |
| acetamido | CC(=O)NCCCCCC(N)=O | CC(=O)NCCCC[CH]C(N)=O + [H] | 394.5 |
| bromo | NC(=O)CCCCCBr | NC(=O)[CH]CCCCBr + [H] | 395.3 |
| tert-butyl | CC(C)(C)CCCCCC(N)=O | CC(C)(C)CCCC[CH]C(N)=O + [H] | 394.2 |
| ethynyl | C#CCCCCCC(N)=O | C#CCCCC[CH]C(N)=O + [H] | 391.4 |
| fluoro | NC(=O)CCCCCF | NC(=O)[CH]CCCCF + [H] | 392.0 |
| hydroxymethyl | NC(=O)CCCCCCO | NC(=O)[CH]CCCCCO + [H] | 386.0 |